**Geometry and vibrations of Cc1ccc(C(=O)O[C@@H]2CCC[C@]3(B(O)O)CCSCC[C@H]3C2)s1, C17H25BO4S2, calculated (isolated molecules, Å, at the energy minimum)**

Vibrational wavenumbers, cm⁻¹: 20, 31, 36, 56, 69, 76, 80, 101, 110, 125, 139, 151, 184, 202, 229, 239, 242, 273, 285, 289, 302, 323, 338, 341, 355, 367, 397, 425, 438, 467, 471, 484, 487, 525, 538, 544, 574, 592, 602, 621, 659, 682, 691, 697, 718, 760, 763, 768, 805, 828, 833, 862, 865, 880, 893, 912, 917, 948, 985, 990, 999, 1005, 1008, 1018, 1032, 1043, 1059, 1062, 1067, 1088, 1096, 1112, 1116, 1128, 1159, 1168, 1192, 1196, 1206, 1225, 1244, 1247, 1250, 1267, 1285, 1299, 1304, 1313, 1326, 1339, 1353, 1356, 1363, 1374, 1377, 1383, 1388, 1402, 1409, 1418, 1419, 1424, 1443, 1465, 1475, 1481, 1486, 1490, 1490, 1498, 1499, 1505, 1513, 1518, 1591, 1761, 2975, 3012, 3016, 3029, 3030, 3032, 3038, 3042, 3044, 3046, 3048, 3056, 3071, 3083, 3085, 3091, 3099, 3106, 3112, 3117, 3132, 3210, 3232, 3834, 3882
Zero-point energy: 1075 kJ/mol
Entropy at 298.15 K (vibrations below 60 cm^-1 counted as 60): 675.2 J/(mol K)
Rotational constants (GHz): 0.470, 0.094, 0.086

49
C17H25BO4S2
H -4.3580 1.8814 -1.5978
H -1.0201 -0.2018 2.5655
C 7.0450 -2.8456 -0.2195
C -4.0977 2.3743 1.3764
H -1.5394 -1.0302 1.1170
H -0.4159 2.1022 -3.2724
H 0.8225 1.7639 0.3224
C 1.8087 -1.8252 0.1609
H -4.8428 1.7419 0.8882
C -2.1153 1.6459 -0.2192
C -1.3141 2.3562 -1.3527
O 1.7828 -0.7294 -0.6114
H -1.0960 1.9132 1.6250
H 0.7678 0.3452 1.3406
O -4.1523 0.9490 -1.6676
C -2.9944 2.7655 0.3986
H -2.0140 3.0096 -1.8804
C -1.6705 -0.1138 1.6923
H 2.7972 -4.0947 1.4964
C -0.6579 1.4698 -2.4161
C 5.5831 -2.8724 0.0907
H 7.5195 -1.9518 0.1837
H -0.5700 3.0212 -0.9036
H -3.4846 3.3209 -0.4117
H -4.6121 3.2776 1.7067
O -2.7003 -0.7401 -1.0293
S 4.5238 -1.6653 -0.5173
S -3.6011 1.5373 2.8964
B -3.0299 0.5813 -0.9707
H 1.4276 1.4625 -1.8774
H 7.2241 -2.8638 -1.2936
H -0.2717 -0.8235 -0.8043
H -3.2684 -0.7954 2.9568
H -3.3285 -1.2310 -1.5657
O 0.8449 -2.2977 0.7154
C 3.1635 -2.3842 0.2518
H 7.5267 -3.7153 0.2219
C -3.1107 -0.0485 2.1794
C 0.5010 -0.0601 -0.7343
C -1.1668 1.0986 0.8981
H -2.3296 3.4860 0.8830
C 0.6177 0.7408 -2.0134
H 0.9185 0.0731 -2.8219
C 3.5178 -3.5089 0.9472
H -1.3864 0.7429 -2.7833
C 4.9029 -3.7869 0.8525
C 0.2882 0.8259 0.4867
H 5.3880 -4.6271 1.3265
H -3.8227 -0.2734 1.3836